## Reaction thermochemistry, calculated (isolated molecules, 298.15 K, ±4 kJ/mol)

| reaction | reaction enthalpy (kJ/mol) | ΔG (kJ/mol) |
| --- | --- | --- |
| CC(C)(CBr)c1cnccc1NC(=O)NC1CCCC1 + C = CC + CC(CBr)c1cnccc1NC(=O)NC1CCCC1 | -1 | -10 |
| CC(C)(CBr)c1cnccc1NC(=O)NC1CCCC1 + C = CC(C)CBr + Cc1cnccc1NC(=O)NC1CCCC1 | -9 | -27 |
| CC(C)(CBr)c1cnccc1NC(=O)NC1CCCC1 + ClCl = CC(C)(c1cnccc1NC(=O)NC1CCCC1)C(Cl)Br + Cl | -118 | -116 |
| CC(C)(CBr)c1cnccc1NC(=O)NC1CCCC1 + O[N+](=O)[O-] = CC(C)(CBr)c1cncc([N+](=O)[O-])c1NC(=O)NC1CCCC1 + O | -112 | -104 |
| CC(C)(CC#N)C12CCCC1SCN2 + ClCl = CC(C)(CC#N)C12CCCC1(Cl)SCN2 + Cl | -102 | -98 |
| CC(C)(CC#N)C12CCCC1SCN2 + ClCl = CC(C)(CC#N)C12CCC(Cl)C1SCN2 + Cl | -127 | -125 |
| CC(C)(CC#N)C12CCCC1SCN2 + C = CC(C)C12CCCC1SCN2 + CCC#N | 16 | 4 |
| CC(C)(CC#N)C12CCCC1SCN2 + C = CC(C)CC#N + CC12CCCC1SCN2 | 6 | -8 |